A relaxed molecule, computed positions (Å). Atoms in the order of the SMILES, hydrogens last

# CCC/C=C/N[N+](=O)[O-]

19
CCC/C=C/N[N+](=O)[O-]
C -0.36 -3.15 0.81
C -0.77 -1.76 0.36
C 0.40 -0.99 -0.27
C 0.00 0.36 -0.75
C 0.57 1.49 -0.31
N 0.21 2.75 -0.81
N 0.43 3.87 -0.05
O 1.26 3.80 0.85
O -0.20 4.86 -0.37
H 0.02 -3.74 -0.03
H -1.20 -3.69 1.24
H 0.43 -3.10 1.56
H -1.16 -1.19 1.20
H -1.58 -1.83 -0.37
H 0.79 -1.58 -1.11
H 1.21 -0.90 0.46
H -0.80 0.42 -1.48
H 1.37 1.51 0.41
H -0.63 2.87 -1.35